A relaxed molecule: computed positions (Å); atoms in the order of the SMILES, hydrogens last

| atom | x (Å) | y (Å) | z (Å) |
| --- | --- | --- | --- |
| C1 | 1.687 | 0.764 | 0.994 |
| N2 | 0.699 | -0.268 | 0.716 |
| C3 | -0.256 | -0.008 | -0.084 |
| C4 | -0.512 | 1.287 | -0.786 |
| Br5 | 0.503 | 1.326 | -2.452 |
| C6 | -1.265 | -1.104 | -0.363 |
| N7 | -0.952 | -2.294 | 0.180 |
| O8 | -2.260 | -0.880 | -1.029 |
| H9 | 2.564 | 0.298 | 1.433 |
| H10 | 1.284 | 1.472 | 1.718 |
| H11 | 1.983 | 1.308 | 0.097 |
| H12 | -1.554 | 1.364 | -1.072 |
| H13 | -0.185 | 2.144 | -0.210 |
| H14 | -0.139 | -2.356 | 0.766 |
| H15 | -1.597 | -3.055 | 0.091 |

SMILES: C/N=C(\CBr)C(N)=O